Distorted molecules, computed positions (Å) and forces (eV/Å, ±0.009). Atoms in the order of the SMILES, hydrogens last

# BrC(Br)Cc1ccccc1

Energy above the relaxed shape: 0.375 eV

18
positions, forces
Br 1.587 -1.971 -3.476 -0.002 0.006 0.004
C 1.269 -1.325 -1.677 0.009 0.010 -0.004
Br 2.935 -0.769 -0.864 0.000 -0.008 -0.003
C 0.250 -0.199 -1.690 -0.012 -0.033 0.016
C -0.181 0.188 -0.302 0.016 0.098 0.098
C -1.097 -0.606 0.389 2.441 5.139 2.806
C -1.489 -0.276 1.681 0.081 0.105 -0.001
C -0.967 0.856 2.297 0.000 0.002 0.015
C -0.056 1.655 1.615 -0.023 -0.025 0.014
C 0.334 1.321 0.323 0.030 0.026 -0.037
H 0.935 -2.183 -1.105 -0.006 -0.006 0.004
H 0.674 0.652 -2.222 -0.002 0.010 -0.011
H -0.610 -0.555 -2.262 0.009 0.000 -0.009
H -1.463 -1.379 -0.034 -2.531 -5.323 -2.911
H -2.203 -0.897 2.202 -0.006 -0.011 0.003
H -1.270 1.116 3.301 0.000 0.011 0.012
H 0.352 2.537 2.088 -0.003 0.001 -0.004
H 1.046 1.941 -0.206 -0.003 -0.002 0.011

# CC#CC[C@](O)(C#N)C(F)F

Energy above the relaxed shape: 6.855 eV

18
positions, forces
C 3.233 1.343 -0.256 1.894 -3.029 0.174
C 1.848 1.006 0.306 5.385 1.223 -2.318
C 0.739 0.620 0.428 -4.883 0.437 1.787
C -0.762 0.489 0.775 10.349 -9.302 7.965
C -1.149 -0.682 0.115 -2.785 2.345 -6.360
O -0.341 -1.674 0.077 3.974 -5.923 1.352
C -1.182 -0.225 -1.322 -1.468 4.049 -13.360
N -1.273 0.171 -2.647 0.879 -3.499 11.691
C -2.591 -1.026 0.337 2.402 -9.606 -1.786
F -2.533 -1.622 1.572 -1.325 0.795 0.645
F -3.418 -0.125 0.161 -2.749 3.586 0.472
H 4.097 0.602 0.087 -2.075 1.057 0.218
H 3.686 2.274 0.009 -0.508 0.868 0.295
H 3.475 1.161 -1.344 -1.554 0.535 0.780
H -1.239 1.211 0.571 -6.439 9.915 -2.154
H -0.839 0.002 1.917 0.323 2.351 -2.139
H 0.647 -1.583 -0.123 -2.463 0.862 0.505
H -2.917 -2.103 -0.473 1.044 3.338 2.235